Computed proton affinities of O=CCSC(=O)CF (isolated molecules, 298.15 K, ±0.5 kcal/mol)

ion formed,atom,proton affinity (kcal/mol)
O=CCSC(=[OH+])CF,O,192.8
O=CC[SH+]C(=O)CF,S,184.0